Relaxed molecules, calculated positions (Å). Atoms in the order of the SMILES, hydrogens last

**NC(=O)/C(=C/c1ccc(Cl)cc1)C1CC1**

atom  x (Å)  y (Å)  z (Å)
N1    -2.16  -1.61  -2.76
C2    -1.96  -0.38  -2.21
O3    -2.55  0.61   -2.61
C4    -1.00  -0.34  -1.05
C5    -0.86  0.86   -0.46
C6    -0.09  1.21   0.74
C7    0.09   0.34   1.82
C8    0.82   0.73   2.94
C9    1.37   2.01   2.97
Cl10  2.29   2.49   4.36
C11   1.19   2.90   1.92
C12   0.45   2.50   0.82
C13   -0.29  -1.59  -0.66
C14   1.18   -1.58  -0.35
C15   0.71   -2.20  -1.63
H16   -2.74  -1.65  -3.58
H17   -1.54  -2.37  -2.55
H18   -1.40  1.67   -0.93
H19   -0.35  -0.64  1.80
H20   0.95   0.07   3.77
H21   1.62   3.89   1.98
H22   0.30   3.19   0.00
H23   -0.88  -2.32  -0.11
H24   1.53   -2.23  0.44
H25   1.69   -0.63  -0.41
H26   0.90   -1.65  -2.54
H27   0.75   -3.27  -1.72

Bonds of each atom but hydrogen, with their lengths:
N1: C2 1.36, H16 1.01, H17 1.00
C2: N1 1.36, O3 1.22, C4 1.51
O3: C2 1.22
C4: C2 1.51, C5 1.34, C13 1.49
C5: C4 1.34, C6 1.47, H18 1.08
C6: C5 1.47, C7 1.40, C12 1.40
C7: C6 1.40, C8 1.39, H19 1.07
C8: C7 1.39, C9 1.39, H20 1.07
C9: C8 1.39, Cl10 1.73, C11 1.39
Cl10: C9 1.73
C11: C9 1.39, C12 1.38, H21 1.08
C12: C6 1.40, C11 1.38, H22 1.08
C13: C4 1.49, C14 1.50, C15 1.52, H23 1.09
C14: C13 1.50, C15 1.50, H24 1.08, H25 1.08
C15: C13 1.52, C14 1.50, H26 1.08, H27 1.07

Angles: N1–C2–O3 122°, N1–C2–C4 115°, O3–C2–C4 123°, C2–C4–C5 115°, C2–C4–C13 119°, C5–C4–C13 126°, C4–C5–C6 129°, C5–C6–C7 123°, C5–C6–C12 118°, C7–C6–C12 119°, C6–C7–C8 121°, C7–C8–C9 119°, C8–C9–Cl10 119°, C8–C9–C11 121°, Cl10–C9–C11 120°, C9–C11–C12 119°, C6–C12–C11 121°, C4–C13–C14 121°, C4–C13–C15 119°, C14–C13–C15 59°, C13–C14–C15 61°, C13–C15–C14 60°

C4=C5 E: C2 and C6 on opposite sides

**CO/C(CO)=N/Cc1ccc(F)cc1**

atom  x (Å)  y (Å)  z (Å)
C1    -0.17  -3.66  -0.18
O2    0.11   -2.79  0.91
C3    -0.41  -1.54  0.81
C4    0.02   -0.72  2.00
O5    0.18   -1.47  3.18
N6    -1.09  -1.20  -0.20
C7    -1.59  0.17   -0.26
C8    -0.51  1.16   -0.63
C9    0.33   0.91   -1.71
C10   1.33   1.81   -2.06
C11   1.46   2.97   -1.32
F12   2.42   3.85   -1.66
C13   0.65   3.26   -0.24
C14   -0.34  2.34   0.10
H15   0.31   -4.60  0.07
H16   0.23   -3.25  -1.10
H17   -1.24  -3.79  -0.29
H18   0.94   -0.19  1.73
H19   -0.74  0.04   2.21
H20   0.54   -2.32  2.92
H21   -2.06  0.48   0.67
H22   -2.37  0.18   -1.03
H23   0.21   0.00   -2.27
H24   1.99   1.64   -2.90
H25   0.79   4.17   0.31
H26   -0.99  2.54   0.94

Bonds of each atom but hydrogen, with their lengths:
C1: O2 1.42, H15 1.08, H16 1.08, H17 1.08
O2: C1 1.42, C3 1.36
C3: O2 1.36, C4 1.51, N6 1.26
C4: C3 1.51, O5 1.41, H18 1.10, H19 1.10
O5: C4 1.41, H20 0.96
N6: C3 1.26, C7 1.46
C7: N6 1.46, C8 1.51, H21 1.09, H22 1.10
C8: C7 1.51, C9 1.39, C14 1.40
C9: C8 1.39, C10 1.39, H23 1.08
C10: C9 1.39, C11 1.38, H24 1.08
C11: C10 1.38, F12 1.35, C13 1.38
F12: C11 1.35
C13: C11 1.38, C14 1.39, H25 1.07
C14: C8 1.40, C13 1.39, H26 1.08

Angles: C1–O2–C3 116°, O2–C3–C4 109°, O2–C3–N6 121°, C4–C3–N6 130°, C3–C4–O5 114°, C3–N6–C7 118°, N6–C7–C8 112°, C7–C8–C9 120°, C7–C8–C14 121°, C9–C8–C14 119°, C8–C9–C10 121°, C9–C10–C11 118°, C10–C11–F12 119°, C10–C11–C13 123°, F12–C11–C13 119°, C11–C13–C14 118°, C8–C14–C13 121°

C3=N6 E: O2 and C7 on opposite sides

**CC#C[C@@H](C=O)Cc1ccccc1**

atom  x (Å)  y (Å)  z (Å)
C1    -0.53  -1.30  -3.53
C2    -0.94  -1.04  -2.15
C3    -1.27  -0.81  -1.01
C4    -1.67  -0.58  0.38
C5    -2.83  -1.50  0.71
O6    -2.90  -2.18  1.70
C7    -0.51  -0.75  1.37
C8    0.56   0.29   1.17
C9    1.65   0.04   0.34
C10   2.62   1.02   0.13
C11   2.50   2.26   0.74
C12   1.42   2.52   1.57
C13   0.45   1.54   1.78
H14   -0.60  -2.36  -3.76
H15   -1.16  -0.75  -4.23
H16   0.50   -0.99  -3.68
H17   -2.06  0.44   0.46
H18   -3.64  -1.51  -0.05
H19   -0.92  -0.68  2.38
H20   -0.10  -1.75  1.26
H21   1.75   -0.93  -0.14
H22   3.47   0.81   -0.51
H23   3.26   3.02   0.58
H24   1.32   3.48   2.06
H25   -0.38  1.74   2.43

Bonds of each atom but hydrogen, with their lengths:
C1: C2 1.46, H14 1.09, H15 1.09, H16 1.09
C2: C1 1.46, C3 1.21
C3: C2 1.21, C4 1.46
C4: C3 1.46, C5 1.52, C7 1.53, H17 1.09
C5: C4 1.52, O6 1.20, H18 1.11
O6: C5 1.20
C7: C4 1.53, C8 1.51, H19 1.09, H20 1.09
C8: C7 1.51, C9 1.39, C13 1.40
C9: C8 1.39, C10 1.39, H21 1.09
C10: C9 1.39, C11 1.39, H22 1.08
C11: C10 1.39, C12 1.39, H23 1.09
C12: C11 1.39, C13 1.39, H24 1.08
C13: C8 1.40, C12 1.39, H25 1.07

Angles: C1–C2–C3 179°, C2–C3–C4 178°, C3–C4–C5 109°, C3–C4–C7 113°, C5–C4–C7 112°, C4–C5–O6 124°, C4–C7–C8 112°, C7–C8–C9 121°, C7–C8–C13 120°, C9–C8–C13 119°, C8–C9–C10 121°, C9–C10–C11 120°, C10–C11–C12 120°, C11–C12–C13 120°, C8–C13–C12 121°

C4 [C@@H]: H17, C5, C7 clockwise seen from C3